**Electron affinities of radicals, calculated (gas phase, 298.15 K, ±0.5 kcal/mol)**

radical	anion	electron affinity (kcal/mol)
C=COCC=C[CH]C#N	C=COCC=C[CH-]C#N	44.9
C=COCC=C[CH]C(=O)O	C=COCC=C[CH-]C(=O)O	47.5
C=COCC=CCC([O])=O	C=COCC=CCC(=O)[O-]	83.4
C=COCC=C[CH]C(C)=O	C=COCC=C[CH-]C(C)=O	46.7
[CH2]C(=O)CC=CCOC=C	C=COCC=CCC([CH2-])=O	47.9